Conformers (calculated, isolated molecules, atoms numbered as in the SMILES, hydrogens last, from a machine-learned potential, ±0.4 kJ/mol)

**CCC#Cc1nnc(CF)n1CC(=O)c1cc(C)nnn1**

| conformer | shape | ΔE (kJ/mol) |
| --- | --- | --- |
| 1 | N7-C8-C9-F10 132°; C8-N11-C12-C13 -73°; N11-C12-C13-O14 13°; C12-C13-C15-C16 -173° | 0.00 |
| 2 | N7-C8-C9-F10 139°; C8-N11-C12-C13 -67°; N11-C12-C13-O14 3°; C12-C13-C15-C16 -176° | 0.49 |
| 3 | N7-C8-C9-F10 -138°; C8-N11-C12-C13 67°; N11-C12-C13-O14 -3°; C12-C13-C15-C16 176° | 0.56 |
| 4 | N7-C8-C9-F10 138°; C8-N11-C12-C13 -67°; N11-C12-C13-O14 3°; C12-C13-C15-C16 -175° | 0.57 |
| 5 | N7-C8-C9-F10 -126°; C8-N11-C12-C13 96°; N11-C12-C13-O14 -46°; C12-C13-C15-C16 -179° | 0.62 |

**C[Si](C)(C)CNC(=O)C(N)N**

| conformer | shape | ΔE (kJ/mol) |
| --- | --- | --- |
| 1 | C1-Si2-C5-N6 -59°; Si2-C5-N6-C7 -94°; C5-N6-C7-O8 -2°; N6-C7-C9-N10 -146°; C7-C9-N10-H25 -32°; hydrogen bond N10-H···O8 2.19 Å | 0.00 |
| 2 | C1-Si2-C5-N6 63°; Si2-C5-N6-C7 96°; C5-N6-C7-O8 3°; N6-C7-C9-N10 -144°; C7-C9-N10-H25 -151°; hydrogen bond N10-H···O8 2.20 Å | 0.67 |
| 3 | C1-Si2-C5-N6 -180°; Si2-C5-N6-C7 -98°; C5-N6-C7-O8 -3°; N6-C7-C9-N10 18°; C7-C9-N10-H25 -159°; hydrogen bond N11-H···O8 2.21 Å | 0.74 |
| 4 | C1-Si2-C5-N6 61°; Si2-C5-N6-C7 -96°; C5-N6-C7-O8 -3°; N6-C7-C9-N10 23°; C7-C9-N10-H25 72° | 6.28 |
| 5 | C1-Si2-C5-N6 -60°; Si2-C5-N6-C7 -94°; C5-N6-C7-O8 -4°; N6-C7-C9-N10 17°; C7-C9-N10-H25 76° | 6.31 |